## Geometry, calculated (isolated molecules, Å, at the energy minimum)

### FC(F)(F)O[C@@]12CCCNC[C@H]1CCNC2, C10H17F3N2O

33
FC(F)(F)O[C@@]12CCCNC[C@H]1CCNC2
C -1.159 -1.236 1.157
F 1.027 -2.916 -0.536
H 1.764 3.154 0.088
H -3.076 0.688 1.334
F -1.022 -3.033 -1.153
C -0.607 0.955 0.108
H 0.685 1.370 -1.586
C 2.424 -0.134 0.090
H 1.215 0.114 1.866
H 1.420 -1.553 1.359
C -0.118 -0.480 0.323
H -2.587 -1.748 -0.182
C 2.718 1.367 0.041
C 0.107 -2.314 -1.299
H -1.977 0.534 -1.511
H 3.396 1.634 0.853
H -0.135 2.765 -0.902
H -0.860 -2.277 1.276
H -2.350 1.993 -0.598
H -1.138 -0.784 2.152
H 3.242 1.578 -0.901
H -3.955 0.116 -0.077
N 1.521 2.183 0.208
C -2.003 0.961 -0.506
C 1.259 -0.540 0.994
F 0.483 -2.443 -2.566
H 2.235 -0.501 -0.917
O -0.056 -1.021 -1.045
N -2.519 -1.188 0.656
C -2.965 0.171 0.376
H 3.329 -0.640 0.427
C 0.384 1.841 -0.643
H -0.681 1.384 1.113

Rotational constants (GHz): 0.670, 0.532, 0.373

### O=C(O)[C@@H]1C[C@@H](O)[C@@H]2NCC[C@@H]21, C8H13NO3

25
O=C(O)[C@@H]1C[C@@H](O)[C@@H]2NCC[C@@H]21
H -1.357 1.308 -1.892
O 0.745 -0.579 2.977
C 0.916 -0.208 0.083
H 1.477 -2.295 -1.661
H -1.120 0.270 3.921
C -1.113 1.093 0.276
C -0.015 0.174 2.424
O 0.146 2.567 -1.198
H -0.460 -1.803 0.628
N -0.195 -0.976 -1.888
O -1.125 0.648 3.032
H 0.746 1.643 1.168
H -1.638 1.951 0.694
H -1.802 0.247 0.254
H -0.139 -0.993 -2.896
H 1.269 0.592 -1.947
C 0.442 0.221 -1.335
H -0.120 -3.032 -1.427
C 0.464 -2.126 -1.273
C 0.530 -1.693 0.182
H 1.992 -0.096 0.193
H 1.234 -2.264 0.780
C 0.162 0.727 1.040
H -0.461 3.284 -1.007
C -0.578 1.341 -1.128

Rotational constants (GHz): 1.300, 0.847, 0.593

### O=C(O)[C@@H]1C[C@@H](O)[C@@H]2NCC[C@H]21, C8H13NO3

25
O=C(O)[C@@H]1C[C@@H](O)[C@@H]2NCC[C@H]21
O -2.583 0.453 2.031
C -0.673 -0.845 -2.406
H -1.096 -0.172 -3.152
C -0.373 0.089 1.295
H -0.552 1.126 -0.573
H 1.157 1.520 1.902
H -3.165 1.127 2.402
H 1.855 1.397 -0.377
C 0.835 -0.454 -0.662
H 1.614 -0.162 2.184
C 1.107 0.512 1.494
O -1.152 2.156 2.282
H 0.946 -1.475 -0.258
H 1.395 -1.033 -2.553
C -0.507 0.086 -0.230
C -1.362 1.024 1.932
H -0.718 -1.858 -2.811
O 3.083 -0.183 0.148
C -1.454 -0.753 -1.066
H -1.569 -1.741 -0.617
H 3.694 0.433 0.555
C 1.799 0.416 0.103
H -2.444 -0.321 -1.196
H -0.562 -0.915 1.677
N 0.726 -0.425 -2.105

Rotational constants (GHz): 1.288, 0.772, 0.524